Heats of reaction, calculated (isolated molecules, 298.15 K, from a machine-learned potential, ±0.6 kcal/mol)

| reaction | ΔH (kcal/mol) |
| --- | --- |
| CC1CCC(F)CC1 + CO (methanol) ⇌ OCC1CCC(F)CC1 + C (methane) | -5.3 |
| C=C1CCC(F)CC1 + O (water) ⇌ OCC1CCC(F)CC1 | -6.9 |
| O=CC1CCC(F)CC1 + [H][H] (hydrogen) ⇌ OCC1CCC(F)CC1 | -17.1 |
| OCC1CCC(F)C(Cl)C1 + Cl (hydrogen chloride) ⇌ OCC1CCC(F)CC1 + ClCl (chlorine) | 30.0 |
| OCC1CCC(F)(Cl)CC1 + Cl (hydrogen chloride) ⇌ OCC1CCC(F)CC1 + ClCl (chlorine) | 33.6 |
| Nc1ncc(Cl)cn1 + Cl (hydrogen chloride) ⇌ Nc1ncccn1 + ClCl (chlorine) | 27.1 |
| Nc1nccc(Cl)n1 + Cl (hydrogen chloride) ⇌ Nc1ncccn1 + ClCl (chlorine) | 31.3 |
| Nc1ncc([N+](=O)[O-])cn1 + O (water) ⇌ Nc1ncccn1 + O[N+](=O)[O-] (nitric acid) | 28.7 |
| Nc1nccc([N+](=O)[O-])n1 + O (water) ⇌ Nc1ncccn1 + O[N+](=O)[O-] (nitric acid) | 27.7 |
| NNc1cc(Cl)cs1 + Cl (hydrogen chloride) ⇌ NNc1cccs1 + ClCl (chlorine) | 28.1 |
| NNc1cc([N+](=O)[O-])cs1 + O (water) ⇌ NNc1cccs1 + O[N+](=O)[O-] (nitric acid) | 29.8 |
| NNc1sccc1Cl + Cl (hydrogen chloride) ⇌ NNc1cccs1 + ClCl (chlorine) | 28.4 |
| NNc1ccc([N+](=O)[O-])s1 + O (water) ⇌ NNc1cccs1 + O[N+](=O)[O-] (nitric acid) | 28.7 |
| CC (ethane) + CCCC(C)=N ⇌ CCCC(=N)CC + C (methane) | -1.9 |
| CCCC(=N)C(C)Cl + Cl (hydrogen chloride) ⇌ CCCC(=N)CC + ClCl (chlorine) | 30.0 |
| CCCC(=N)CCCl + Cl (hydrogen chloride) ⇌ CCCC(=N)CC + ClCl (chlorine) | 29.2 |
| CCC (propane) + CCC(C)=N ⇌ CCCC(=N)CC + C (methane) | -1.8 |
| CCCC(N)CC ⇌ CCCC(=N)CC + [H][H] (hydrogen) | 19.9 |
| O=CCS(=O)CF + O (water) ⇌ O=CCSCF + OO (hydrogen peroxide) | 45.0 |
| CN=CCSCF + O (water) ⇌ O=CCSCF + CN (methylamine) | 6.0 |
| O=CCSC(F)Cl + Cl (hydrogen chloride) ⇌ O=CCSCF + ClCl (chlorine) | 27.1 |
| ON=CCSCF + O (water) ⇌ O=CCSCF + NO (hydroxylamine) | 13.7 |
| COC(O)CSCF ⇌ O=CCSCF + CO (methanol) | 14.1 |
| CC=O (acetaldehyde) + CSCF ⇌ O=CCSCF + C (methane) | -2.1 |
| C=O (formaldehyde) + CCSCF ⇌ O=CCSCF + C (methane) | -9.8 |
| O=C(O)CSCF + O (water) ⇌ O=CCSCF + OO (hydrogen peroxide) | 87.4 |
| CSc1nnc(Cl)cc1C + Cl (hydrogen chloride) ⇌ CSc1nnccc1C + ClCl (chlorine) | 29.3 |
| CSc1nnccc1CCl + Cl (hydrogen chloride) ⇌ CSc1nnccc1C + ClCl (chlorine) | 25.3 |
| Cc1ccnnc1S(C)=O + O (water) ⇌ CSc1nnccc1C + OO (hydrogen peroxide) | 44.5 |
| Cc1ccnnc1SCCl + Cl (hydrogen chloride) ⇌ CSc1nnccc1C + ClCl (chlorine) | 25.2 |
| CSc1nnc([N+](=O)[O-])cc1C + O (water) ⇌ CSc1nnccc1C + O[N+](=O)[O-] (nitric acid) | 26.6 |
| CSc1nncc([N+](=O)[O-])c1C + O (water) ⇌ CSc1nnccc1C + O[N+](=O)[O-] (nitric acid) | 23.8 |
| CSc1nncc(Cl)c1C + Cl (hydrogen chloride) ⇌ CSc1nnccc1C + ClCl (chlorine) | 28.4 |